Electron affinities of radicals (calculated, isolated molecules, 298.15 K, ±0.02 eV)

radical: anion; electron affinity (eV)
[C]#Cc1ccc(C#C)c(F)c1: [C-]#Cc1ccc(C#C)c(F)c1; 3.545
[C]#Cc1ccc(C#C)cc1F: [C-]#Cc1ccc(C#C)cc1F; 3.484
[C]#Cn1nnnc1C#CC(O)Br: [C-]#Cn1nnnc1C#CC(O)Br; 4.272
[CH2]C(=O)Oc1cnc(S)nc1: [CH2-]C(=O)Oc1cnc(S)nc1; 2.601
CC(=O)Oc1cnc([S])nc1: CC(=O)Oc1cnc([S-])nc1; 2.898
[O]CCN=CCc1ccccc1: [O-]CCN=CCc1ccccc1; 2.340
N=CC=CB([O])O: N=CC=CB([O-])O; 3.417
Cc1c(C#N)cccc1[N]Cc1ccnc(B(O)O)n1: Cc1c(C#N)cccc1[N-]Cc1ccnc(B(O)O)n1; 2.559
Cc1c(C#N)cccc1NCc1ccnc(B([O])O)n1: Cc1c(C#N)cccc1NCc1ccnc(B([O-])O)n1; 3.453
C=CC(=C=O)C[CH]C(C)=O: C=CC(=C=O)C[CH-]C(C)=O; 2.081
[CH2]C(=O)CCC(=C=O)C=C: C=CC(=C=O)CCC([CH2-])=O; 2.072
CCN1C[C](C(C)=O)CC1=O: CCN1C[C-](C(C)=O)CC1=O; 1.953
[CH2]C(=O)C1CC(=O)N(CC)C1: [CH2-]C(=O)C1CC(=O)N(CC)C1; 2.336
CCN1CC(C(C)=O)[CH]C1=O: CCN1CC(C(C)=O)[CH-]C1=O; 1.876
COc1ccc2c(c1)[N]C=C2SC: COc1ccc2c(SC)c[n-]c2c1; 2.389
[O]C1CCN(O)CC1: [O-]C1CCN(O)CC1; 2.080
[O]N1CCC(O)CC1: [O-]N1CCC(O)CC1; 0.751